# Calculated geometry (isolated molecules, Å, at the energy minimum)

## CS(=O)(=O)[C@@H]1COC(=O)[C@H]1CCO, C7H12O5S

25
CS(=O)(=O)[C@@H]1COC(=O)[C@H]1CCO
O -0.86 -2.55 0.56
O 2.04 -2.50 -0.51
H -1.12 3.79 0.92
H 2.19 1.27 0.72
O 2.20 -0.79 0.91
C 1.56 0.48 1.12
C 0.63 -0.53 -0.82
H 0.23 3.00 1.77
C -0.46 -1.32 -1.52
H -0.99 -0.68 -2.22
H -1.42 2.30 1.84
H -0.54 -0.08 0.95
C -1.47 -1.93 -0.56
H 0.03 -2.11 -2.10
C -0.70 2.84 1.24
H 1.18 0.07 -1.55
H -0.24 -3.22 0.24
C 0.24 0.38 0.35
O 0.68 2.60 -0.95
C 1.68 -1.42 -0.16
H 1.42 0.60 2.19
S -0.38 1.93 -0.24
H -2.11 -2.64 -1.10
H -2.12 -1.16 -0.16
O -1.63 1.67 -0.89

Rotational constants (GHz): 1.132, 0.565, 0.467

## CN(C[P@@](C)n1cnnn1)[C@@]12CCCCC[C@H]1CCCC2, C15H28N5P

49
CN(C[P@@](C)n1cnnn1)[C@@]12CCCCC[C@H]1CCCC2
H -0.70 2.62 3.01
H -1.05 0.71 -1.51
H 4.30 -1.85 -0.19
C 0.71 1.59 -0.01
H -0.53 0.50 3.96
C 0.87 -0.44 2.65
P -2.87 -0.83 -1.15
H -4.28 -1.97 -3.63
H 1.54 0.24 -2.03
H -1.29 -2.51 0.12
H -3.24 1.52 -0.58
H -0.30 3.28 0.78
C 1.70 -0.24 1.38
C -3.95 -0.95 -3.73
H 0.20 -2.36 1.04
H 0.41 1.88 -1.02
H 3.92 -0.16 -1.76
H -3.16 0.45 0.85
H 4.65 -0.46 0.80
N -3.32 -0.27 -2.75
H 1.76 -1.37 -1.38
C -0.28 -2.10 0.10
C 3.33 -0.03 -0.85
C -0.29 0.52 2.89
H 0.99 2.26 2.72
H -4.62 0.48 -0.15
C 2.73 -1.37 1.22
H 2.25 -2.28 0.86
N -4.08 -0.19 -4.79
H 3.15 -1.60 2.20
H 1.68 2.06 0.14
N -3.05 0.97 -3.24
C 0.94 0.07 0.04
H -1.29 1.84 0.74
C -0.03 1.96 2.46
H 3.45 1.01 -0.56
C 3.85 -0.96 0.25
H 0.26 -2.59 -0.72
H -0.68 -0.90 -2.15
N -3.51 1.00 -4.44
H 2.29 0.66 1.55
C 1.86 -0.31 -1.14
C -0.29 2.20 0.97
C -1.08 -0.35 -1.28
N -0.37 -0.65 -0.04
H -1.18 0.16 2.36
H 1.58 -0.34 3.48
C -3.53 0.56 -0.17
H 0.50 -1.47 2.72

Rotational constants (GHz): 0.515, 0.169, 0.153

## CN(C[P@@](C)n1cnnn1)[C@]12CCCCC[C@@H]1CCCC2, C15H28N5P

49
CN(C[P@@](C)n1cnnn1)[C@]12CCCCC[C@@H]1CCCC2
H -1.45 -3.15 -3.24
H 0.92 0.19 1.97
C -0.18 -2.76 -1.54
C -0.65 -0.51 -0.28
C -0.01 1.77 -1.00
H -0.57 4.55 -0.65
H 0.01 -3.81 -1.31
H -1.96 -0.63 1.40
N 0.03 3.24 3.02
H 2.10 0.76 -1.92
H -0.94 -2.47 0.40
P 1.31 2.98 -0.57
C -1.93 -0.44 -1.15
H -0.40 0.43 3.09
H 1.00 5.38 -0.65
C 0.08 -1.64 2.80
H 2.04 -2.49 2.45
C -0.05 -0.20 2.27
C 1.17 -2.15 0.53
H -0.27 1.95 -2.06
H -1.11 -0.68 -3.15
H 1.77 -2.92 0.02
C -1.06 -0.06 1.13
H -1.39 0.98 1.09
H 0.63 -2.44 -2.19
H 2.97 2.65 1.99
C -0.17 -1.99 -0.21
H -2.30 -3.09 -1.70
H 0.41 -1.61 3.84
C -1.85 -1.15 -2.50
H 0.82 -0.09 -2.79
H 0.43 4.59 -2.12
H 1.74 -1.23 0.46
H -2.81 -1.06 -3.01
C 1.04 -2.53 2.00
H -2.73 -0.92 -0.58
N 1.34 2.98 3.32
H 0.72 -3.57 2.09
H -0.88 2.04 -0.40
C 1.32 0.00 -1.82
N 0.43 0.42 -0.74
C 1.93 2.86 2.16
N -0.16 3.28 1.75
C -1.50 -2.62 -2.29
H 1.82 -0.93 -1.58
H -2.23 0.60 -1.28
H -0.92 -2.08 2.81
C 0.45 4.52 -1.03
N 1.04 3.04 1.16

Rotational constants (GHz): 0.440, 0.231, 0.182